Calculated conformers (gas phase, atoms numbered as in the SMILES, hydrogens last, ±0.4 kJ/mol)

COc1ccc(COP(=O)(OC)OC)cc1

conformer	shape	relative energy (kJ/mol)
1	C1-O2-C3-C4 -180°; C5-C6-C7-O8 -75°; C6-C7-O8-P9 -80°; C7-O8-P9-O10 -9°; O8-P9-O11-C12 -178°	0.00
2	C1-O2-C3-C4 -180°; C5-C6-C7-O8 -87°; C6-C7-O8-P9 -78°; C7-O8-P9-O10 -35°; O8-P9-O11-C12 71°	0.71
3	C1-O2-C3-C4 1°; C5-C6-C7-O8 90°; C6-C7-O8-P9 -80°; C7-O8-P9-O10 -34°; O8-P9-O11-C12 174°	4.47
4	C1-O2-C3-C4 -1°; C5-C6-C7-O8 116°; C6-C7-O8-P9 -91°; C7-O8-P9-O10 174°; O8-P9-O11-C12 83°	4.95

C#CCCOP(OC)OC

conformer	shape	relative energy (kJ/mol)
1	C2-C3-C4-O5 176°; C3-C4-O5-P6 94°; C4-O5-P6-O7 169°; O5-P6-O7-C8 -72°; O5-P6-O9-C10 -54°	0.00
2	C2-C3-C4-O5 -177°; C3-C4-O5-P6 -104°; C4-O5-P6-O7 -51°; O5-P6-O7-C8 -87°; O5-P6-O9-C10 -177°	0.20
3	C2-C3-C4-O5 178°; C3-C4-O5-P6 105°; C4-O5-P6-O7 -77°; O5-P6-O7-C8 173°; O5-P6-O9-C10 46°	0.54
4	C2-C3-C4-O5 179°; C3-C4-O5-P6 166°; C4-O5-P6-O7 179°; O5-P6-O7-C8 -46°; O5-P6-O9-C10 -170°	1.26
5	C2-C3-C4-O5 179°; C3-C4-O5-P6 161°; C4-O5-P6-O7 45°; O5-P6-O7-C8 -177°; O5-P6-O9-C10 -88°	1.47